A distorted molecule, computed forces (hartree/bohr, ±0.00018) and positions (bohr). Atoms in the order of the SMILES, hydrogens last

O/N=C(/S)CC1CC1:

Energy above the relaxed shape: 0.0375 hartree

atom Fx Fy Fz x y z
O1 -0.0102 0.0892 -0.0393 0.004 4.836 1.026
N2 0.0498 0.0127 0.0629 0.885 3.447 2.879
C3 -0.0231 -0.0590 -0.0154 0.302 1.186 2.731
S4 -0.0168 0.0067 -0.0199 1.488 -1.102 4.950
C5 -0.0354 -0.0182 0.0372 -1.441 0.221 0.662
C6 -0.0499 -0.0670 0.0695 -0.148 -0.239 -1.831
C7 -0.0139 -0.0105 -0.0016 1.252 -2.662 -2.036
C8 -0.0127 -0.0245 -0.0386 -1.246 -2.250 -3.397
H9 -0.0160 -0.0519 -0.0096 0.591 6.646 1.422
H10 0.0156 0.0109 0.0144 2.909 0.643 5.935
H11 0.0218 -0.0167 -0.0053 -3.085 1.610 0.576
H12 0.0181 0.0323 -0.0229 -2.343 -1.644 1.495
H13 0.0350 0.0757 -0.0430 0.622 1.247 -2.612
H14 0.0151 -0.0035 -0.0057 2.863 -2.637 -3.218
H15 0.0020 0.0056 -0.0022 1.245 -3.986 -0.469
H16 0.0232 0.0245 0.0004 -2.934 -3.468 -2.895
H17 -0.0026 -0.0063 0.0192 -1.087 -1.931 -5.473

Bond to hydrogen, length, relaxed length, force on H away from its neighbour:
O1–H9 1.944 1.812 -0.0551
S4–H10 2.457 2.528 0.0225
C5–H11 2.154 2.059 -0.0272
C5–H12 2.233 2.063 -0.0428
C6–H13 1.847 2.042 0.0937
C7–H14 1.998 2.039 0.0155
C7–H15 2.051 2.041 -0.0053
C8–H16 2.141 2.041 -0.0321
C8–H17 2.106 2.041 -0.0201